**Calculated bond dissociation enthalpies (isolated molecules, 298.15 K, from a machine-learned potential, ±0.6 kcal/mol)**

[N-]=[N+]=NC(=O)c1cccc(CCO)c1:

bond	radicals formed	bond dissociation enthalpy (kcal/mol)
C-H	[N-]=[N+]=NC(=O)c1[c]ccc(CCO)c1 + [H] (hydrogen atom)	113.9
C-H	[N-]=[N+]=NC(=O)c1[c]c(CCO)ccc1 + [H] (hydrogen atom)	113.2
C-H	[N-]=[N+]=NC(=O)c1c[c]cc(CCO)c1 + [H] (hydrogen atom)	113.1
C-H	[N-]=[N+]=NC(=O)c1cc[c]c(CCO)c1 + [H] (hydrogen atom)	113.0
O-H	[N-]=[N+]=NC(=O)c1cccc(CC[O])c1 + [H] (hydrogen atom)	105.7
C-C	[N-]=[N+]=NC(=O)c1c[c]ccc1 + [CH2]CO	104.5
C-C	[N-]=[N+]=N[C]=O + OCCc1c[c]ccc1	104.4
C-H	[N-]=[N+]=NC(=O)c1cccc(C[CH]O)c1 + [H] (hydrogen atom)	95.7
C-O	[CH2]Cc1cccc(C(=O)N=[N+]=[N-])c1 + [OH] (hydroxyl radical)	95.4
C-H	[N-]=[N+]=NC(=O)c1cccc([CH]CO)c1 + [H] (hydrogen atom)	90.8
C-N	[N]=[N+]=[N-] + O=[C]c1cccc(CCO)c1	79.2
C-C	[CH2]c1cccc(C(=O)N=[N+]=[N-])c1 + [CH2]O	75.8

COCc1ccnc(C2CCC2)n1:

bond	radicals formed	bond dissociation enthalpy (kcal/mol)
C-H	COCc1[c]cnc(C2CCC2)n1 + [H] (hydrogen atom)	115.8
C-H	COCc1c[c]nc(C2CCC2)n1 + [H] (hydrogen atom)	106.2
C-C	COCc1ccn[c]n1 + [CH]1CCC1	103.3
C-H	COCc1ccnc(C2[CH]CC2)n1 + [H] (hydrogen atom)	101.1
C-H	COCc1ccnc(C2C[CH]C2)n1 + [H] (hydrogen atom)	100.4
C-H	[CH2]OCc1ccnc(C2CCC2)n1 + [H] (hydrogen atom)	96.8
C-C	[CH2]OC + [c]1ccnc(C2CCC2)n1	95.4
C-H	COCc1ccnc([C]2CCC2)n1 + [H] (hydrogen atom)	88.4
C-O	[CH3] (methyl radical) + [O]Cc1ccnc(C2CCC2)n1	83.8
C-H	CO[CH]c1ccnc(C2CCC2)n1 + [H] (hydrogen atom)	83.5
C-O	C[O] (methoxy radical) + [CH2]c1ccnc(C2CCC2)n1	75.5

CCC(C)(C)SC:

bond	radicals formed	bond dissociation enthalpy (kcal/mol)
C-H	[CH2]C(C)(CC)SC + [H] (hydrogen atom)	101.1
C-H	[CH2]CC(C)(C)SC + [H] (hydrogen atom)	100.8
C-H	C[CH]C(C)(C)SC + [H] (hydrogen atom)	98.0
C-H	[CH2]SC(C)(C)CC + [H] (hydrogen atom)	93.3
C-C	[CH3] (methyl radical) + [CH2]C(C)(C)SC	87.9
C-C	CC[C](C)SC + [CH3] (methyl radical)	82.2
C-C	[CH2]C (ethyl radical) + CS[C](C)C	81.2
C-S	CCC(C)(C)[S] + [CH3] (methyl radical)	73.5
C-S	CC[C](C)C + C[S]	70.7